# Bonds broken and formed, computed (isolated molecules, 298.15 K, bond dissociation enthalpies in kJ/mol, ±2 kJ/mol)

CC(C)(C)CNc1ccccc1 + Cl → CC(C)(C)CNc1cccc(Cl)c1 + [H][H]
Broken: C-H in CC(C)(C)CNc1ccccc1 469, Cl-H in Cl 431
Formed: C-Cl in CC(C)(C)CNc1cccc(Cl)c1 406, H-H in [H][H] 435
ΔH = 900 - 841 = 59 kJ/mol

CC(C)(C)c1cccc(NCCl)c1 + C → Cc1cccc(NCCl)c1 + CC(C)C
Broken: C-C in CC(C)(C)c1cccc(NCCl)c1 413, C-H in C 438
Formed: C-C in Cc1cccc(NCCl)c1 432, C-H in CC(C)C 405
ΔH = 851 - 837 = 14 kJ/mol